## Computed reaction thermochemistry (gas phase, 298.15 K, ±3 kJ/mol)

| reaction | type | ΔH (kJ/mol) | ΔG (kJ/mol) |
| --- | --- | --- | --- |
| COC(=O)C1CCC(C=O)C1 + water, O = COC(=O)C1CCC(C(O)O)C1 | hydration of the carbonyl group | -31 | 17 |
| COC(=O)C1CCC(CO)C1 + methane, C = CC1CCC(CO)C1 + methyl formate, COC=O | exchange of groups with methane | 47 | 32 |
| COC(=O)C1CCC(Cl)C1 + chlorine, ClCl = COC(=O)C1CC(Cl)C(Cl)C1 + hydrogen chloride, Cl | chlorination of a saturated carbon | -118 | -116 |
| COC(=O)C1CCC(NC(C)=O)C1 + chlorine, ClCl = COC(=O)C1CCC(Cl)(NC(C)=O)C1 + hydrogen chloride, Cl | chlorination of a saturated carbon | -120 | -118 |
| COC(=O)C1CCC([N+](=O)[O-])C1 + chlorine, ClCl = COC(=O)C1CCC([N+](=O)[O-])C1Cl + hydrogen chloride, Cl | chlorination of a saturated carbon | -113 | -110 |
| COC1CCC(N(C)C)C1 + chlorine, ClCl = COC1CC(Cl)C(N(C)C)C1 + hydrogen chloride, Cl | chlorination of a saturated carbon | -129 | -124 |